Conformers, calculated (isolated molecules, atoms numbered as in the SMILES, hydrogens last, ±0.004 eV)

N[C@H](Cc1ccccc1)C(=O)NCCCl:

| conformer | shape | relative energy (eV) |
| --- | --- | --- |
| 1 | H16-N1-C2-C3 -47°; N1-C2-C3-C4 64°; C2-C3-C4-C5 -98°; N1-C2-C10-O11 -159°; C2-C10-N12-C13 -176° | 0.000 |
| 2 | H16-N1-C2-C3 -164°; N1-C2-C3-C4 -68°; C2-C3-C4-C5 -96°; N1-C2-C10-O11 -169°; C2-C10-N12-C13 173° | 0.019 |
| 3 | H16-N1-C2-C3 -70°; N1-C2-C3-C4 62°; C2-C3-C4-C5 79°; N1-C2-C10-O11 163°; C2-C10-N12-C13 178° | 0.022 |
| 4 | H16-N1-C2-C3 -161°; N1-C2-C3-C4 65°; C2-C3-C4-C5 -103°; N1-C2-C10-O11 -165°; C2-C10-N12-C13 170° | 0.101 |

C=C[C@H]1C[C@H](C=O)[C@@H]([N+](=O)[O-])[C@]1(Cl)NC(=O)c1cc(O)ns1:

| conformer | shape | relative energy (eV) |
| --- | --- | --- |
| 1 | C1-C2-C3-C4 130°; C4-C5-C6-O7 -121°; C5-C8-N9-O10 179°; C8-C12-N14-C15 -56°; C12-N14-C15-O16 -7° | 0.000 |
| 2 | C1-C2-C3-C4 129°; C4-C5-C6-O7 9°; C5-C8-N9-O10 175°; C8-C12-N14-C15 -53°; C12-N14-C15-O16 -7° | 0.032 |
| 3 | C1-C2-C3-C4 11°; C4-C5-C6-O7 -122°; C5-C8-N9-O10 -1°; C8-C12-N14-C15 -53°; C12-N14-C15-O16 -10° | 0.040 |
| 4 | C1-C2-C3-C4 13°; C4-C5-C6-O7 10°; C5-C8-N9-O10 -7°; C8-C12-N14-C15 -51°; C12-N14-C15-O16 -8° | 0.067 |